Computed torsional profiles (gas phase, the rest relaxed at each angle, atoms numbered as in the SMILES, hydrogens last, ±0.004 eV)

**C=C(C)/C=C/C**

{"c1_c2_c4_c5_angle_degrees": 0, "torsional_energy_ev": 0.160}
{"c1_c2_c4_c5_angle_degrees": 30, "torsional_energy_ev": 0.132}
{"c1_c2_c4_c5_angle_degrees": 60, "torsional_energy_ev": 0.159}
{"c1_c2_c4_c5_angle_degrees": 90, "torsional_energy_ev": 0.245}
{"c1_c2_c4_c5_angle_degrees": 120, "torsional_energy_ev": 0.227}
{"c1_c2_c4_c5_angle_degrees": 150, "torsional_energy_ev": 0.077}
{"c1_c2_c4_c5_angle_degrees": 180, "torsional_energy_ev": 0.000}
{"c1_c2_c4_c5_angle_degrees": 210, "torsional_energy_ev": 0.077}
{"c1_c2_c4_c5_angle_degrees": 240, "torsional_energy_ev": 0.227}
{"c1_c2_c4_c5_angle_degrees": 270, "torsional_energy_ev": 0.245}
{"c1_c2_c4_c5_angle_degrees": 300, "torsional_energy_ev": 0.159}
{"c1_c2_c4_c5_angle_degrees": 330, "torsional_energy_ev": 0.132}

**FC(F)c1cccnc1**

{"f1_c2_c4_c5_angle_degrees": 0, "torsional_energy_ev": 0.020}
{"f1_c2_c4_c5_angle_degrees": 30, "torsional_energy_ev": 0.010}
{"f1_c2_c4_c5_angle_degrees": 60, "torsional_energy_ev": 0.000}
{"f1_c2_c4_c5_angle_degrees": 90, "torsional_energy_ev": 0.011}
{"f1_c2_c4_c5_angle_degrees": 120, "torsional_energy_ev": 0.020}
{"f1_c2_c4_c5_angle_degrees": 150, "torsional_energy_ev": 0.017}
{"f1_c2_c4_c5_angle_degrees": 180, "torsional_energy_ev": 0.030}
{"f1_c2_c4_c5_angle_degrees": 210, "torsional_energy_ev": 0.017}
{"f1_c2_c4_c5_angle_degrees": 240, "torsional_energy_ev": 0.020}
{"f1_c2_c4_c5_angle_degrees": 270, "torsional_energy_ev": 0.011}
{"f1_c2_c4_c5_angle_degrees": 300, "torsional_energy_ev": 0.000}
{"f1_c2_c4_c5_angle_degrees": 330, "torsional_energy_ev": 0.010}

**N#Cc1ccc(-c2cc([N+](=O)[O-])[nH]n2)cc1**

{"c8_c9_n10_o11_angle_degrees": 0, "torsional_energy_ev": 0.000}
{"c8_c9_n10_o11_angle_degrees": 30, "torsional_energy_ev": 0.072}
{"c8_c9_n10_o11_angle_degrees": 60, "torsional_energy_ev": 0.252}
{"c8_c9_n10_o11_angle_degrees": 90, "torsional_energy_ev": 0.378}
{"c8_c9_n10_o11_angle_degrees": 120, "torsional_energy_ev": 0.252}
{"c8_c9_n10_o11_angle_degrees": 150, "torsional_energy_ev": 0.072}
{"c8_c9_n10_o11_angle_degrees": 180, "torsional_energy_ev": 0.000}
{"c8_c9_n10_o11_angle_degrees": 210, "torsional_energy_ev": 0.072}
{"c8_c9_n10_o11_angle_degrees": 240, "torsional_energy_ev": 0.252}
{"c8_c9_n10_o11_angle_degrees": 270, "torsional_energy_ev": 0.378}
{"c8_c9_n10_o11_angle_degrees": 300, "torsional_energy_ev": 0.252}
{"c8_c9_n10_o11_angle_degrees": 330, "torsional_energy_ev": 0.072}